Computed conformers of CP(C)[C@]1(Cl)CS[C@@](F)(Oc2ccnnc2)C1 (gas phase, atoms numbered as in the SMILES, hydrogens last, machine-learned potential, ±0.4 kJ/mol)

conformer	shape	energy above the lowest (kJ/mol)
1	C1-P2-C4-Cl5 -51°; S7-C8-O10-C11 -53°; C8-O10-C11-C12 -17°	0.00
2	C1-P2-C4-Cl5 -51°; S7-C8-O10-C11 -51°; C8-O10-C11-C12 163°	2.97
3	C1-P2-C4-Cl5 72°; S7-C8-O10-C11 -52°; C8-O10-C11-C12 -17°	8.41
4	C1-P2-C4-Cl5 53°; S7-C8-O10-C11 175°; C8-O10-C11-C12 26°	10.33